## Conformers, computed (isolated molecules, atoms numbered as in the SMILES, hydrogens last, machine-learned potential, ±0.004 eV)

### Nc1c(F)ncnc1S(=O)(=O)Nc1ccc(B(O)O)cc1

| conformer | shape | energy above the lowest (eV) |
| --- | --- | --- |
| 1 | H22-N1-C2-C3 165°; N7-C8-S9-O10 67°; C8-S9-N12-C13 -58°; S9-N12-C13-C14 117°; C15-C16-B17-O18 4°; hydrogen bond N1-H···O11 2.02 Å | 0.000 |
| 2 | H22-N1-C2-C3 -165°; N7-C8-S9-O10 162°; C8-S9-N12-C13 56°; S9-N12-C13-C14 -117°; C15-C16-B17-O18 179°; hydrogen bond N1-H···O10 2.01 Å | 0.000 |
| 3 | H22-N1-C2-C3 -165°; N7-C8-S9-O10 162°; C8-S9-N12-C13 56°; S9-N12-C13-C14 64°; C15-C16-B17-O18 0°; hydrogen bond N1-H···O10 2.01 Å | 0.071 |
| 4 | H22-N1-C2-C3 -17°; N7-C8-S9-O10 161°; C8-S9-N12-C13 59°; S9-N12-C13-C14 -116°; C15-C16-B17-O18 152°; hydrogen bond N1-H···O10 2.02 Å | 0.129 |

### Nc1c(/N=C/c2cc([N+](=O)[O-])cs2)c(Br)cc2nnsc12

| conformer | shape | energy above the lowest (eV) |
| --- | --- | --- |
| 1 | H22-N1-C2-C3 -153°; C2-C3-N4-C5 -128°; N4-C5-C6-C7 -179°; C7-C8-N9-O10 -180° | 0.000 |
| 2 | H22-N1-C2-C3 152°; C2-C3-N4-C5 -129°; N4-C5-C6-C7 -177°; C7-C8-N9-O10 0° | 0.048 |
| 3 | H22-N1-C2-C3 20°; C2-C3-N4-C5 128°; N4-C5-C6-C7 -3°; C7-C8-N9-O10 2° | 0.088 |
| 4 | H22-N1-C2-C3 -13°; C2-C3-N4-C5 128°; N4-C5-C6-C7 -4°; C7-C8-N9-O10 179° | 0.139 |

### Nc1c(/N=C\c2cc([N+](=O)[O-])cs2)c(Br)cc2nnsc12

| conformer | shape | energy above the lowest (eV) |
| --- | --- | --- |
| 1 | H22-N1-C2-C3 -155°; C2-C3-N4-C5 -102°; N4-C5-C6-C7 -178°; C7-C8-N9-O10 0° | 0.000 |
| 2 | H22-N1-C2-C3 -151°; C2-C3-N4-C5 101°; N4-C5-C6-C7 179°; C7-C8-N9-O10 2° | 0.050 |
| 3 | H22-N1-C2-C3 24°; C2-C3-N4-C5 108°; N4-C5-C6-C7 -11°; C7-C8-N9-O10 0° | 0.089 |
| 4 | H22-N1-C2-C3 154°; C2-C3-N4-C5 112°; N4-C5-C6-C7 -19°; C7-C8-N9-O10 179° | 0.090 |